Bonds broken and formed, computed (isolated molecules, 298.15 K, bond dissociation enthalpies in kJ/mol, machine-learned potential, ±2 kJ/mol):

OCc1ncc(F)cn1 + Cl -> OC(Cl)c1ncc(F)cn1 + [H][H]; broken C-H in OCc1ncc(F)cn1 335.7, Cl-H in Cl 431.1; formed C-Cl in OC(Cl)c1ncc(F)cn1 280.4, H-H in [H][H] 435.4; ΔH 766.8 - 715.8 = 51.0 kJ/mol